## Reaction thermochemistry, computed (gas phase, 298.15 K, machine-learned potential, ±0.7 kcal/mol)

reaction	type	ΔH (kcal/mol)	ΔG (kcal/mol)
C#CCC=C(O)Cc1ccc(OC)cc1 + chlorine, ClCl ⇌ C#CCC=C(O)Cc1ccc(OC)c(Cl)c1 + hydrogen chloride, Cl	chlorination of the aromatic ring	-28.0	-26.9
C#CCCC(O)=CC(F)F + hydrogen, [H][H] ⇌ C=CCCC(O)=CC(F)F	hydrogenation of the C#C bond to C=C	-40.0	-31.3
C#CCCC(O)=CCC#N + water, O ⇌ C#CCCC(O)=CCC(N)=O	addition of water to the C≡N bond	-21.3	-9.5
C#CCCC(O)=CCO + hydrogen, [H][H] ⇌ C=CCCC(O)=CCO	hydrogenation of the C#C bond to C=C	-40.4	-31.3
C=C(C)C=C(O)Cc1ccc(C)cc1 + bromine, BrBr ⇌ Cc1ccc(CC(O)=CC(C)(Br)CBr)cc1	addition of bromine to the C=C bond	-26.9	-14.3
C=C(C)CC(O)=Cc1ccc([N+](=O)[O-])cc1 + water, O ⇌ C=C(C)CC(O)(O)Cc1ccc([N+](=O)[O-])cc1	addition of water to the C=C bond	-13.2	-1.3